A relaxed molecule, calculated positions (Å). Atoms in the order of the SMILES, hydrogens last

N1: at (0.562, -1.768, -1.612)
C2: at (0.172, -0.740, -2.377)
S3: at (-0.187, -0.896, -3.974)
C4: at (0.135, 0.612, -1.681)
C5: at (-0.028, 0.554, -0.186)
C6: at (-1.288, 0.334, 0.375)
C7: at (-1.453, 0.239, 1.749)
C8: at (-0.341, 0.362, 2.576)
Cl9: at (-0.538, 0.241, 4.290)
C10: at (0.922, 0.581, 2.046)
C11: at (1.068, 0.675, 0.665)
H12: at (0.619, -2.681, -2.028)
H13: at (0.711, -1.656, -0.625)
H14: at (-0.669, 1.183, -2.140)
H15: at (1.068, 1.117, -1.938)
H16: at (-2.150, 0.237, -0.273)
H17: at (-2.427, 0.073, 2.183)
H18: at (1.772, 0.681, 2.703)
H19: at (2.051, 0.853, 0.248)

Bonds of each atom but hydrogen, with their lengths:
N1: C2 1.339, H12 1.005, H13 1.004
C2: N1 1.339, S3 1.644, C4 1.521
S3: C2 1.644
C4: C2 1.521, C5 1.505, H14 1.088, H15 1.092
C5: C4 1.505, C6 1.397, C11 1.393
C6: C5 1.397, C7 1.387, H16 1.083
C7: C6 1.387, C8 1.391, H17 1.079
C8: C7 1.391, Cl9 1.730, C10 1.387
Cl9: C8 1.730
C10: C8 1.387, C11 1.392, H18 1.079
C11: C5 1.393, C10 1.392, H19 1.083

Double bond: C2=S3
Aromatic bonds: C5:C6, C5:C11, C6:C7, C7:C8, C8:C10, C10:C11

SMILES: NC(=S)Cc1ccc(Cl)cc1